**Calculated enthalpies of isomers (gas phase, 298.15 K)**

C6H12BNO4 (±0.5 kcal/mol):

isomer,enthalpy above the lowest of these (kcal/mol)
O=[N+]([O-])[C@H]1CC[C@H](B(O)O)CC1,48.8
COC(CCC#N)(OC)B(O)O,21.8
C=C[C@@H](OC(=O)CCN)B(O)O,7.9
CC(=O)OCN(C)/C=C/B(O)O,2.1
CN(C)[C@@H]1C(=O)OC[C@H]1B(O)O,0.0

C8H13N4O4P (±0.3 kcal/mol):

isomer,enthalpy above the lowest of these (kcal/mol)
C[P@@](CC(=O)O)[C@@H](CCC(=O)O)c1nnn[nH]1,1.9
C[P@@](CC(=O)O)[C@H](CCC(=O)O)c1nnn[nH]1,0.0

C9H10O2 (±0.5 kcal/mol):

isomer,enthalpy above the lowest of these (kcal/mol)
C#CC/C=C/[C@@H](C=O)C(C)=O,0.2
C#CC/C=C/C(=O)OCC=C,0.0

C12H16O (±0.2 kcal/mol):

isomer,enthalpy above the lowest of these (kcal/mol)
C=C/C=C(\C(=O)CC=C)C1CCC1,0.8
C=C/C=C(/C(=O)CC=C)C1CCC1,0.0

C11H14O2 (±0.2 kcal/mol):

isomer,enthalpy above the lowest of these (kcal/mol)
C=CC/C=C/C=C\C=C/C(=O)OC,3.3
C=CC/C=C/C=C\C=C\C(=O)OC,1.3
C=CC/C=C/C=C/C=C\C(=O)OC,1.2
C=CC/C=C/C=C/C=C/C(=O)OC,0.0

C10H11F (±0.2 kcal/mol):

isomer,enthalpy above the lowest of these (kcal/mol)
C/C(=C\CF)c1ccccc1,2.8
C/C(=C/CF)c1ccccc1,0.0